## Reaction enthalpies from bond strengths (calculated, isolated molecules, 298.15 K, bond dissociation enthalpies in kcal/mol, ±0.5 kcal/mol)

CC(C)C(N)(C#N)CCF + hydrogen fluoride, F → FCCF + CC(C)C(N)C#N
Broken: C-C in CC(C)C(N)(C#N)CCF 73.1, F-H in hydrogen fluoride, F 136.3
Formed: C-F in FCCF 112.1, C-H in CC(C)C(N)C#N 83.5
ΔH = 209.4 - 195.6 = 13.8 kcal/mol

CC(C)CC(C)(N)C#N + hydrogen chloride, Cl → CC(C)CC(N)(C#N)CCl + hydrogen, [H][H]
Broken: C-H in CC(C)CC(C)(N)C#N 103.4, Cl-H in hydrogen chloride, Cl 103.0
Formed: C-Cl in CC(C)CC(N)(C#N)CCl 85.3, H-H in hydrogen, [H][H] 104.1
ΔH = 206.4 - 189.4 = 17.0 kcal/mol